Conformers (calculated, isolated molecules, atoms numbered as in the SMILES, hydrogens last, ±0.4 kJ/mol):

CS(=O)(=O)[C@H](C#N)C(=O)Nc1c(S)nc(Cl)c(C#N)c1Cl

conformer	shape	relative energy (kJ/mol)
1	C1-S2-C5-C6 -57°; S2-C5-C8-O9 -129°; C5-C8-N10-C11 -180°; C8-N10-C11-C12 111°; C11-C12-S13-H27 178°; hydrogen bond N10-H···O4 2.05 Å	0.00
2	C1-S2-C5-C6 -56°; S2-C5-C8-O9 -129°; C5-C8-N10-C11 -180°; C8-N10-C11-C12 -105°; C11-C12-S13-H27 -180°; hydrogen bond N10-H···O3 2.05 Å	0.44
3	C1-S2-C5-C6 -56°; S2-C5-C8-O9 -128°; C5-C8-N10-C11 -177°; C8-N10-C11-C12 -82°; C11-C12-S13-H27 179°; hydrogen bond N10-H···O4 2.03 Å	0.77
4	C1-S2-C5-C6 -172°; S2-C5-C8-O9 -78°; C5-C8-N10-C11 -179°; C8-N10-C11-C12 -112°; C11-C12-S13-H27 -178°	1.27
5	C1-S2-C5-C6 -174°; S2-C5-C8-O9 -80°; C5-C8-N10-C11 179°; C8-N10-C11-C12 77°; C11-C12-S13-H27 -179°	2.23

CN(C)COC(=O)c1cccc(C#N)c1

conformer	shape	relative energy (kJ/mol)
1	C1-N2-C4-O5 -62°; N2-C4-O5-C6 -100°; C4-O5-C6-O7 -3°; O5-C6-C8-C9 -2°	0.00
2	C1-N2-C4-O5 65°; N2-C4-O5-C6 179°; C4-O5-C6-O7 0°; O5-C6-C8-C9 180°	0.05
3	C1-N2-C4-O5 65°; N2-C4-O5-C6 -180°; C4-O5-C6-O7 0°; O5-C6-C8-C9 0°	1.56
4	C1-N2-C4-O5 -63°; N2-C4-O5-C6 -136°; C4-O5-C6-O7 -3°; O5-C6-C8-C9 -1°	3.36

CN(C)COc1c(Br)cccc1S(=O)(=O)C1CCCCC1

conformer	shape	relative energy (kJ/mol)
1	C1-N2-C4-O5 76°; N2-C4-O5-C6 -106°; C4-O5-C6-C7 -58°; C11-C12-S13-O14 125°; C12-S13-C16-C17 -176°; S13 on C16 equatorial	0.00
2	C1-N2-C4-O5 162°; N2-C4-O5-C6 -177°; C4-O5-C6-C7 82°; C11-C12-S13-O14 -128°; C12-S13-C16-C17 174°; S13 on C16 equatorial	5.79
3	C1-N2-C4-O5 62°; N2-C4-O5-C6 99°; C4-O5-C6-C7 -116°; C11-C12-S13-O14 155°; C12-S13-C16-C17 173°; S13 on C16 equatorial	10.29
4	C1-N2-C4-O5 66°; N2-C4-O5-C6 -175°; C4-O5-C6-C7 85°; C11-C12-S13-O14 -144°; C12-S13-C16-C17 -63°	18.16
5	C1-N2-C4-O5 -67°; N2-C4-O5-C6 175°; C4-O5-C6-C7 -87°; C11-C12-S13-O14 143°; C12-S13-C16-C17 51°	18.72

C[Si](C)(C)c1cc(OC(=O)C2CCCCCC2)cc2c1CCNC2

conformer	shape	relative energy (kJ/mol)
1	C1-Si2-C5-C6 -8°; C6-C7-O8-C9 112°; C7-O8-C9-O10 -3°; O8-C9-C11-C12 -84°	0.00
2	C1-Si2-C5-C6 108°; C6-C7-O8-C9 72°; C7-O8-C9-O10 4°; O8-C9-C11-C12 -160°	0.67
3	C1-Si2-C5-C6 -126°; C6-C7-O8-C9 -85°; C7-O8-C9-O10 1°; O8-C9-C11-C12 60°	1.42
4	C1-Si2-C5-C6 -9°; C6-C7-O8-C9 -122°; C7-O8-C9-O10 0°; O8-C9-C11-C12 51°	3.24
5	C1-Si2-C5-C6 -8°; C6-C7-O8-C9 130°; C7-O8-C9-O10 0°; O8-C9-C11-C12 57°	3.61

c1cc(COc2nnn[nH]2)ccn1

conformer	shape	relative energy (kJ/mol)
1	C2-C3-C4-O5 102°; C3-C4-O5-C6 -82°; C4-O5-C6-N7 -6°	0.00
2	C2-C3-C4-O5 104°; C3-C4-O5-C6 -80°; C4-O5-C6-N7 -8°	0.04
3	C2-C3-C4-O5 -89°; C3-C4-O5-C6 -180°; C4-O5-C6-N7 0°	3.31

CC(=O)NC(=C=O)CS

conformer	shape	relative energy (kJ/mol)
1	C1-C2-N4-C5 176°; C2-N4-C5-C6 1°; N4-C5-C8-S9 54°; C5-C8-S9-H16 58°	0.00
2	C1-C2-N4-C5 -176°; C2-N4-C5-C6 -1°; N4-C5-C8-S9 -60°; C5-C8-S9-H16 153°	5.38
3	C1-C2-N4-C5 180°; C2-N4-C5-C6 -1°; N4-C5-C8-S9 71°; C5-C8-S9-H16 -67°	11.77
4	C1-C2-N4-C5 170°; C2-N4-C5-C6 116°; N4-C5-C8-S9 -58°; C5-C8-S9-H16 82°	12.30